# Tautomers (computed, gas phase, 298.15 K, from a machine-learned potential, ±1.9 kJ/mol)

{"tautomer_a": "CC#CCC(=O)CCC#N", "tautomer_b": "CC#CCC(O)=CCC#N", "delta_h_a_to_b_kj_per_mol": 44, "delta_g_a_to_b_kj_per_mol": 46}
{"tautomer_a": "CC#CCC(=O)CCC#N", "tautomer_b": "CC#CC=C(O)CCC#N", "delta_h_a_to_b_kj_per_mol": 15, "delta_g_a_to_b_kj_per_mol": 17}